Proton affinities of COC(=O)C1(C(C)=O)CNCc2snnc21 (computed, isolated molecules, 298.15 K, ±0.6 kcal/mol)

ion formed,atom,proton affinity (kcal/mol)
COC(=O)C1(C(C)=O)CNCc2sn[nH+]c21,N,220.2
COC(=O)C1(C(C)=O)C[NH2+]Cc2snnc21,N,219.1
COC(=[OH+])C1(C(C)=O)CNCc2snnc21,O,210.0
COC(=O)C1(C(C)=O)CNCc2s[nH+]nc21,N,207.3